Computed bonds broken and formed (isolated molecules, 298.15 K, bond dissociation enthalpies in kcal/mol, from a machine-learned potential, ±0.5 kcal/mol):

C#CC1CCC(C(C)C)C1 + Cl → C#CC1CCC(C(C)Cl)C1 + C
Broken: C-C in C#CC1CCC(C(C)C)C1 87.9, Cl-H in Cl 103.0
Formed: C-Cl in C#CC1CCC(C(C)Cl)C1 86.0, C-H in C 104.7
ΔH = 190.9 - 190.7 = 0.2 kcal/mol